**Reaction enthalpies from bond strengths (calculated, gas phase, 298.15 K, bond dissociation enthalpies in kcal/mol, ±0.5 kcal/mol)**

C=CCOC=CC(C)(C)C + hydrogen chloride (Cl) → vinyl chloride (C=CCl) + COC=CC(C)(C)C: ΔH 8.7 kcal/mol
  broken: C-C in C=CCOC=CC(C)(C)C 98.3, Cl-H in hydrogen chloride (Cl) 103.0
  formed: C-Cl in vinyl chloride (C=CCl) 94.6, C-H in COC=CC(C)(C)C 98.0

C=CCOC=CC(F)(F)F + hydrogen peroxide (OO) → vinyl alcohol (C=CO) + OCOC=CC(F)(F)F: ΔH -59.0 kcal/mol
  broken: C-C in C=CCOC=CC(F)(F)F 99.5, O-O in hydrogen peroxide (OO) 50.1
  formed: C-O in vinyl alcohol (C=CO) 109.7, C-O in OCOC=CC(F)(F)F 98.9